Computed bond strengths (isolated molecules, 298.15 K, some bonds left out, ±1.8 kJ/mol):

C#CCC(C)Br

| bond | radicals formed | bond dissociation enthalpy (kJ/mol) |
| --- | --- | --- |
| C-H | [C]#CCC(C)Br + hydrogen atom ([H]) | 558 |
| C-C | [C]#C + [CH2]C(C)Br | 513 |
| C-H | C#CCC([CH2])Br + hydrogen atom ([H]) | 420 |
| C-H | C#CC[C](C)Br + hydrogen atom ([H]) | 411 |
| C-C | C#CC[CH]Br + methyl radical ([CH3]) | 381 |
| C-H | C#C[CH]C(C)Br + hydrogen atom ([H]) | 371 |
| C-C | C#C[CH2] + C[CH]Br | 326 |
| C-Br | C#CC[CH]C + bromine atom ([Br]) | 299 |

CC(Cl)C1CCC1

| bond | radicals formed | bond dissociation enthalpy (kJ/mol) |
| --- | --- | --- |
| C-H | [CH2]C(Cl)C1CCC1 + hydrogen atom ([H]) | 425 |
| C-H | CC(Cl)C1[CH]CC1 + hydrogen atom ([H]) | 421 |
| C-H | CC(Cl)C1C[CH]C1 + hydrogen atom ([H]) | 419 |
| C-H | CC(Cl)[C]1CCC1 + hydrogen atom ([H]) | 407 |
| C-H | C[C](Cl)C1CCC1 + hydrogen atom ([H]) | 402 |
| C-C | C[CH]Cl + [CH]1CCC1 | 376 |
| C-C | methyl radical ([CH3]) + Cl[CH]C1CCC1 | 369 |
| C-Cl | C[CH]C1CCC1 + chlorine atom ([Cl]) | 359 |

CC(C)CC(C)C

| bond | radicals formed | bond dissociation enthalpy (kJ/mol) |
| --- | --- | --- |
| C-H | [CH2]C(C)CC(C)C + hydrogen atom ([H]) | 426 |
| C-H | CC(C)[CH]C(C)C + hydrogen atom ([H]) | 416 |
| C-H | C[C](C)CC(C)C + hydrogen atom ([H]) | 403 |
| C-C | methyl radical ([CH3]) + C[CH]CC(C)C | 367 |
| C-C | isopropyl radical (C[CH]C) + [CH2]C(C)C | 364 |

C=CCC1CCC(=O)N1

| bond | radicals formed | bond dissociation enthalpy (kJ/mol) |
| --- | --- | --- |
| C-H | [CH]=CCC1CCC(=O)N1 + hydrogen atom ([H]) | 468 |
| N-H | C=CCC1CCC(=O)[N]1 + hydrogen atom ([H]) | 456 |
| C-H | C=[C]CC1CCC(=O)N1 + hydrogen atom ([H]) | 452 |
| C-C | vinyl radical ([CH]=C) + [CH2]C1CCC(=O)N1 | 425 |
| C-H | C=CCC1[CH]CC(=O)N1 + hydrogen atom ([H]) | 412 |
| C-H | C=CCC1C[CH]C(=O)N1 + hydrogen atom ([H]) | 400 |
| C-H | C=CC[C]1CCC(=O)N1 + hydrogen atom ([H]) | 385 |
| C-H | C=C[CH]C1CCC(=O)N1 + hydrogen atom ([H]) | 364 |
| C-C | allyl radical ([CH2]C=C) + O=C1CC[CH]N1 | 295 |

CCC(=O)C(=O)O

| bond | radicals formed | bond dissociation enthalpy (kJ/mol) |
| --- | --- | --- |
| C-O | CCC(=O)[C]=O + hydroxyl radical ([OH]) | 452 |
| C-H | [CH2]CC(=O)C(=O)O + hydrogen atom ([H]) | 426 |
| C-H | C[CH]C(=O)C(=O)O + hydrogen atom ([H]) | 372 |
| C-C | ethyl radical ([CH2]C) + O=[C]C(=O)O | 369 |
| C-C | methyl radical ([CH3]) + [CH2]C(=O)C(=O)O | 349 |
| C-C | CC[C]=O + O=[C]O | 340 |

NCC=CC(=O)O

| bond | radicals formed | bond dissociation enthalpy (kJ/mol) |
| --- | --- | --- |
| C-H | NCC=[C]C(=O)O + hydrogen atom ([H]) | 471 |
| O-H | NCC=CC([O])=O + hydrogen atom ([H]) | 457 |
| C-H | NC[C]=CC(=O)O + hydrogen atom ([H]) | 455 |
| C-O | NCC=C[C]=O + hydroxyl radical ([OH]) | 454 |
| C-C | [CH]=CCN + O=[C]O | 442 |
| N-H | [NH]CC=CC(=O)O + hydrogen atom ([H]) | 420 |
| C-C | [CH2]N + [CH]=CC(=O)O | 401 |
| C-H | N[CH]C=CC(=O)O + hydrogen atom ([H]) | 306 |
| C-N | amino radical ([NH2]) + [CH2]C=CC(=O)O | 290 |

CS(=O)(=O)C1C=N1

| bond | radicals formed | bond dissociation enthalpy (kJ/mol) |
| --- | --- | --- |
| C-H | CS(=O)(=O)C1[C]=N1 + hydrogen atom ([H]) | 444 |
| C-H | [CH2]S(=O)(=O)C1C=N1 + hydrogen atom ([H]) | 440 |
| C-H | CS(=O)(=O)[C]1C=N1 + hydrogen atom ([H]) | 437 |
| C-S | C[S](=O)=O + [CH]1C=N1 | 312 |
| C-S | methyl radical ([CH3]) + O=[S](=O)C1C=N1 | 306 |

CC=C(O)CCOC

| bond | radicals formed | bond dissociation enthalpy (kJ/mol) |
| --- | --- | --- |
| C-H | C[C]=C(O)CCOC + hydrogen atom ([H]) | 468 |
| C-O | CC=[C]CCOC + hydroxyl radical ([OH]) | 466 |
| C-C | CC=[C]O + [CH2]COC | 439 |
| C-C | methyl radical ([CH3]) + [CH]=C(O)CCOC | 438 |
| C-H | [CH2]OCCC(O)=CC + hydrogen atom ([H]) | 407 |
| C-H | CC=C(O)C[CH]OC + hydrogen atom ([H]) | 402 |
| C-O | [CH2]CC(O)=CC + methoxy radical (C[O]) | 371 |
| C-H | CC=C(O)[CH]COC + hydrogen atom ([H]) | 365 |
| C-H | [CH2]C=C(O)CCOC + hydrogen atom ([H]) | 358 |
| C-O | CC=C(O)CC[O] + methyl radical ([CH3]) | 354 |
| O-H | CC=C([O])CCOC + hydrogen atom ([H]) | 346 |
| C-C | [CH2]C(O)=CC + [CH2]OC | 316 |